# Calculated enthalpies of isomers (isolated molecules, 298.15 K)

## C11H11NO (±0.6 kcal/mol)

isomer	enthalpy above the lowest of these (kcal/mol)
Nc1ccc(CC=C=CC=O)cc1	17.9
CC(=O)NC=C=Cc1ccccc1	3.1
NC(=O)CC=C=Cc1ccccc1	0.0
CC#CC/C(O)=C/c1ccncc1	27.2
CC(=O)C=C=CCc1ccncc1	18.5

## C11H12N4O4S (±0.3 kcal/mol)

isomer	enthalpy above the lowest of these (kcal/mol)
C=C[C@H]1[C@](C#CO)(C#CN(C)O)[C@@]1(NC#N)S(N)(=O)=O	4.8
C=C[C@H]1[C@](C#CO)(C#CN(C)O)[C@]1(NC#N)S(N)(=O)=O	0.0
C=C[C@H]1[C@@](C#CO)(C#CN(C)O)[C@@]1(NC#N)S(N)(=O)=O	1.9
C=C[C@H]1[C@@](C#CO)(C#CN(C)O)[C@]1(NC#N)S(N)(=O)=O	0.7

## C7H16N2O (±0.5 kcal/mol)

isomer	enthalpy above the lowest of these (kcal/mol)
OCCCN[C@H]1CCNC1	0.0
CN(C)[C@H]1CCCN1CO	2.7
NN[C@H]1CCC[C@H](O)CC1	8.8
CN(C)[C@H]1COC[C@@H](N)C1	4.9

## C11H12FN3 (±0.7 kcal/mol)

isomer	enthalpy above the lowest of these (kcal/mol)
Fc1cnc(C#C[C@H]2CCCNC2)cn1	36.9
CN[C@H]1Cc2c(ccc3[nH]ncc23)[C@H]1F	0.0
CC(C)(C)c1nnnc2cccc(F)c12	29.9
CC(C)(C)c1cc2nnccc2c(F)n1	4.8

## C9H17NO2 (±0.2 kcal/mol)

isomer	enthalpy above the lowest of these (kcal/mol)
CO[C@H]1CCC[C@H](NC(C)=O)C1	1.0
CO[C@H]1CCC[C@@H](NC(C)=O)C1	0.0

## C10H15NO (±0.2 kcal/mol)

isomer	enthalpy above the lowest of these (kcal/mol)
C=C[C@H](C#CC)N/C=C\COC	0.2
C=C[C@H](C#CC)N/C=C/COC	0.0

## C5H11NO (±0.17 kcal/mol)

isomer	enthalpy above the lowest of these (kcal/mol)
N[C@H]1C[C@H]1CCO	0.0
N[C@H]1C[C@@H]1CCO	0.4

## C13H22N4 (±0.3 kcal/mol)

isomer	enthalpy above the lowest of these (kcal/mol)
c1nc(C[C@H]2CCCC[C@@H]3CCCN[C@H]32)n[nH]1	3.0
c1nc(C[C@H]2CCCC[C@H]3CCCN[C@@H]32)n[nH]1	0.0
c1nc(C[C@H]2CCCC[C@H]3CCCN[C@H]32)n[nH]1	0.4
c1nc(C[C@H]2CCCC[C@@H]3CCCN[C@@H]32)n[nH]1	0.4